Enthalpies of homolysis of COC1CCCCC1C, calculated (gas phase, 298.15 K, from a machine-learned potential, ±2 kJ/mol)

| bond | radicals formed | enthalpy of homolysis (kJ/mol) |
| --- | --- | --- |
| C-O | methyl radical ([CH3]) + CC1CCCCC1[O] | 348 |
| C-O | methoxy radical (C[O]) + CC1[CH]CCCC1 | 362 |
| C-C | COC1[CH]CCCC1 + methyl radical ([CH3]) | 375 |
| C-H | [CH2]OC1CCCCC1C + hydrogen atom ([H]) | 397 |
| C-H | CO[C]1CCCCC1C + hydrogen atom ([H]) | 400 |
| C-H | COC1[CH]CCCC1C + hydrogen atom ([H]) | 416 |
| C-H | COC1C[CH]CCC1C + hydrogen atom ([H]) | 414 |
| C-H | COC1CC[CH]CC1C + hydrogen atom ([H]) | 415 |
| C-H | COC1CCC[CH]C1C + hydrogen atom ([H]) | 414 |
| C-H | COC1CCCC[C]1C + hydrogen atom ([H]) | 411 |
| C-H | [CH2]C1CCCCC1OC + hydrogen atom ([H]) | 425 |